**Calculated proton affinities (gas phase, 298.15 K, machine-learned potential, ±1.9 kJ/mol)**

**CC#CCS(C)(=O)=O**

| ion formed | atom | proton affinity (kJ/mol) |
| --- | --- | --- |
| CC#CCS(C)(=O)=[OH+] | O | 810.9 |

**CC(=O)CCS(C)(=O)=O**

| ion formed | atom | proton affinity (kJ/mol) |
| --- | --- | --- |
| CC(=[OH+])CCS(C)(=O)=O | O | 870.8 |

**COc1ccc(CS(C)(=O)=O)cc1**

| ion formed | atom | proton affinity (kJ/mol) |
| --- | --- | --- |
| COc1ccc(CS(C)(=O)=[OH+])cc1 | O | 840.1 |
| C[OH+]c1ccc(CS(C)(=O)=O)cc1 | O | 782.4 |

**CS(=O)(=O)CB(O)O**

| ion formed | atom | proton affinity (kJ/mol) |
| --- | --- | --- |
| CS(=O)(=[OH+])CB(O)O | O | 827.6 |
| CS(=O)(=O)CB(O)[OH2+] | O | 730.3 |

**CS(=O)(=O)CBr**

| ion formed | atom | proton affinity (kJ/mol) |
| --- | --- | --- |
| CS(=O)(=[OH+])CBr | O | 782.4 |

**CS(=O)(=O)CC(F)(F)F**

| ion formed | atom | proton affinity (kJ/mol) |
| --- | --- | --- |
| CS(=O)(=[OH+])CC(F)(F)F | O | 767.0 |

**CS(=O)(=O)CC(F)F**

| ion formed | atom | proton affinity (kJ/mol) |
| --- | --- | --- |
| CS(=O)(=[OH+])CC(F)F | O | 777.7 |

**CS(=O)(=O)CC1CC1**

| ion formed | atom | proton affinity (kJ/mol) |
| --- | --- | --- |
| CS(=O)(=[OH+])CC1CC1 | O | 822.8 |